## Reaction energies (calculated, gas phase, 298.15 K, ±4 kJ/mol)

reaction	type	heat of reaction (kJ/mol)	ΔG (kJ/mol)	log10 K
CCc1cc(Cc2ccccc2)ccc1C#N + chlorine, ClCl = CCc1cc(Cc2ccc(Cl)cc2)ccc1C#N + hydrogen chloride, Cl	chlorination of the aromatic ring	-122	-119	20.8
CCc1cc(Cc2ccccc2)ccc1C#N + nitric acid, O[N+](=O)[O-] = CCc1c(C#N)ccc(Cc2ccccc2)c1[N+](=O)[O-] + water, O	nitration of the aromatic ring with nitric acid	-108	-101	17.7
CCc1cc(Cc2ccccc2)ccc1C#N + chlorine, ClCl = CCc1cc(Cc2cccc(Cl)c2)ccc1C#N + hydrogen chloride, Cl	chlorination of the aromatic ring	-123	-119	20.9
CCc1cc(Cc2ccccc2)ccc1C#N + nitric acid, O[N+](=O)[O-] = CCc1cc(Cc2ccccc2)cc([N+](=O)[O-])c1C#N + water, O	nitration of the aromatic ring with nitric acid	-101	-94	16.4
CCc1cc(F)ccc1C(N)=O + chlorine, ClCl = NC(=O)c1ccc(F)cc1CCCl + hydrogen chloride, Cl	chlorination of a saturated carbon	-123	-120	21.0
CCc1cc(F)ccc1C(N)=O + chlorine, ClCl = CCc1cc(F)cc(Cl)c1C(N)=O + hydrogen chloride, Cl	chlorination of the aromatic ring	-112	-111	19.4
CCc1cc(F)ccc1C(N)=O + nitric acid, O[N+](=O)[O-] = CCc1cc(F)cc([N+](=O)[O-])c1C(N)=O + water, O	nitration of the aromatic ring with nitric acid	-104	-98	17.1
CCc1cc(F)ccc1C(N)=O + chlorine, ClCl = CCc1cc(F)c(Cl)cc1C(N)=O + hydrogen chloride, Cl	chlorination of the aromatic ring	-110	-109	19.0